A distorted molecule: calculated positions (Å) and forces (eV/Å, ±0.009); atoms in the order of the SMILES, hydrogens last

**Cc1ccc(C[C@@H](Cl)c2ccc(F)cc2)cc1**

Energy above the relaxed shape: 2.852 eV

atom,x (Å),y (Å),z (Å),Fx (eV/Å),Fy (eV/Å),Fz (eV/Å)
C1,-3.707,-2.167,0.255,-0.019,0.016,-0.022
C2,-2.306,-1.733,0.581,0.021,-0.010,-0.019
C3,-1.290,-1.837,-0.372,-0.036,0.012,0.016
C4,0.006,-1.434,-0.083,0.042,0.014,0.002
C5,0.331,-0.920,1.173,-0.026,0.007,-0.040
C6,1.718,-0.426,1.477,0.005,0.000,-0.077
C7,1.822,1.084,1.246,-0.411,0.207,0.028
Cl8,3.452,1.634,1.778,-0.072,0.004,-0.105
C9,1.560,1.473,-0.182,6.532,-2.919,0.428
C10,0.554,1.981,-0.751,-9.898,3.004,10.924
C11,0.023,2.334,-1.843,-0.268,0.951,-7.173
C12,0.958,2.041,-2.817,-0.162,0.251,-1.581
F13,0.669,2.317,-4.099,0.156,-0.050,-0.197
C14,2.186,1.477,-2.517,0.191,-0.090,-0.097
C15,2.480,1.193,-1.191,1.576,-0.663,-0.061
C16,-0.679,-0.818,2.125,-0.026,-0.011,0.033
C17,-1.980,-1.220,1.833,0.042,0.002,-0.010
H18,-3.729,-3.204,-0.079,0.005,-0.001,0.002
H19,-4.356,-2.077,1.123,-0.003,0.000,0.003
H20,-4.127,-1.556,-0.546,0.009,-0.011,0.016
H21,-1.520,-2.236,-1.352,0.003,-0.003,-0.004
H22,0.776,-1.515,-0.840,-0.009,-0.005,0.005
H23,2.453,-0.927,0.845,-0.005,0.002,0.006
H24,1.978,-0.633,2.515,0.011,0.029,-0.007
H25,1.120,1.600,1.897,-0.069,0.041,-0.050
H26,-0.386,2.258,0.258,2.333,-0.693,-2.463
H27,-0.922,2.777,-2.119,0.005,-0.062,0.559
H28,2.890,1.272,-3.311,-0.045,0.019,0.043
H29,3.441,0.764,-0.936,0.127,-0.042,-0.156
H30,-0.449,-0.428,3.109,-0.003,0.001,-0.014
H31,-2.748,-1.136,2.590,-0.008,0.003,0.012